# Computed reaction energies (isolated molecules, 298.15 K, ±3 kJ/mol)

reaction	type	ΔH (kJ/mol)
COc1cncc(S(C)(=O)=O)c1 + nitric acid, O[N+](=O)[O-] -> COc1cc(S(C)(=O)=O)cnc1[N+](=O)[O-] + water, O	nitration of the aromatic ring with nitric acid	-97
COc1cncc(S(C)(=O)=O)c1 + chlorine, ClCl -> CS(=O)(=O)c1cncc(OCCl)c1 + hydrogen chloride, Cl	chlorination of a saturated carbon	-123